## Conformers, calculated (isolated molecules, atoms numbered as in the SMILES, hydrogens last, ±0.004 eV)

### CC(C)(C)[C@H]1CCC[C@H](F)N1

conformer	shape	relative energy (eV)
1	C1-C2-C5-C6 -61°; C2 on C5 equatorial; F10 on C9 axial	0.000
2	C1-C2-C5-C6 -68°; C2 on C5 equatorial; F10 on C9 axial	0.219

### CC(C)(C)[C@H]1CCC[C@@H]([N+](=O)[O-])N1

conformer	shape	relative energy (eV)
1	C1-C2-C5-C6 -180°; C8-C9-N10-O11 166°; C2 on C5 equatorial; N10 on C9 equatorial	0.000
2	C1-C2-C5-C6 50°; C8-C9-N10-O11 -80°; hydrogen bond N13-H···O12 2.10 Å	0.207

### CC(C)[C@H]1CCC[C@H](Br)N1

conformer	shape	relative energy (eV)
1	C1-C2-C4-C5 56°; C2 on C4 equatorial; Br9 on C8 axial	0.000
2	C1-C2-C4-C5 169°; C2 on C4 equatorial; Br9 on C8 axial	0.308

### CC(C)[C@H]1CCC[C@@H](Br)N1

conformer	shape	relative energy (eV)
1	C1-C2-C4-C5 57°; C2 on C4 equatorial; Br9 on C8 equatorial	0.000
2	C1-C2-C4-C5 175°; C2 on C4 equatorial; Br9 on C8 equatorial	0.038
3	C1-C2-C4-C5 175°	0.043
4	C1-C2-C4-C5 -70°; C2 on C4 equatorial; Br9 on C8 equatorial	0.043
5	C1-C2-C4-C5 180°	0.198

### CC(C)[C@H]1CCC[C@H](C(=O)O)N1

conformer	shape	relative energy (eV)
1	C1-C2-C4-C5 55°; C7-C8-C9-O10 28°; C8-C9-O11-H28 6°; C2 on C4 equatorial; C9 on C8 axial; hydrogen bond O11-H···N12 1.93 Å	0.000
2	C1-C2-C4-C5 -57°; C7-C8-C9-O10 -140°; C8-C9-O11-H28 176°; C2 on C4 equatorial; C9 on C8 axial	0.022
3	C1-C2-C4-C5 166°; C7-C8-C9-O10 -116°; C8-C9-O11-H28 -180°; C2 on C4 equatorial; C9 on C8 axial	0.154
4	C1-C2-C4-C5 165°; C7-C8-C9-O10 18°; C8-C9-O11-H28 -177°; C2 on C4 equatorial; C9 on C8 axial	0.159
5	C1-C2-C4-C5 58°; C7-C8-C9-O10 69°; C8-C9-O11-H28 -3°; hydrogen bond O11-H···N12 1.87 Å	0.204

### CC(C)[C@H]1CCC[C@@H](C(=O)O)N1

conformer	shape	relative energy (eV)
1	C1-C2-C4-C5 58°; C7-C8-C9-O10 -83°; C8-C9-O11-H28 4°; C2 on C4 equatorial; C9 on C8 equatorial; hydrogen bond O11-H···N12 1.98 Å	0.000
2	C1-C2-C4-C5 68°; C7-C8-C9-O10 141°; C8-C9-O11-H28 -177°; C2 on C4 equatorial; C9 on C8 equatorial	0.007
3	C1-C2-C4-C5 -62°; C7-C8-C9-O10 -82°; C8-C9-O11-H28 4°; C2 on C4 equatorial; C9 on C8 equatorial; hydrogen bond O11-H···N12 1.98 Å	0.007
4	C1-C2-C4-C5 172°; C7-C8-C9-O10 143°; C8-C9-O11-H28 -177°; C2 on C4 equatorial; C9 on C8 equatorial	0.010
5	C1-C2-C4-C5 -61°; C7-C8-C9-O10 93°; C8-C9-O11-H28 176°; C2 on C4 equatorial; C9 on C8 equatorial	0.039